# Geometry and vibrations of N#C[C@H]1CC[C@]2(/C=N\O)[C@@H](COc3ccccc3)CCS[C@@H]12, C17H20N2O2S, calculated (gas phase, Å, at the energy minimum)

Frequencies (harmonic, cm-1): 24, 37, 41, 62, 75, 103, 114, 144, 152, 164, 175, 190, 231, 242, 246, 261, 269, 323, 342, 366, 403, 418, 422, 448, 473, 485, 516, 528, 549, 569, 605, 622, 632, 666, 699, 703, 739, 765, 782, 804, 830, 836, 846, 856, 889, 900, 908, 916, 944, 964, 977, 979, 997, 1013, 1020, 1023, 1040, 1045, 1052, 1082, 1090, 1106, 1123, 1134, 1147, 1160, 1170, 1195, 1202, 1215, 1227, 1242, 1274, 1275, 1280, 1287, 1308, 1323, 1329, 1338, 1341, 1349, 1350, 1360, 1361, 1376, 1394, 1398, 1438, 1471, 1491, 1492, 1497, 1509, 1514, 1535, 1636, 1653, 1700, 2289, 3001, 3024, 3028, 3037, 3041, 3042, 3080, 3084, 3088, 3092, 3112, 3132, 3166, 3169, 3183, 3190, 3203, 3211, 3217, 3834
Zero-point energy: 217.3 kcal/mol
Entropy at 298.15 K (vibrations below 60 cm^-1 counted as 60): 605.9 J/(mol K)
Rotational constants (GHz): 0.593, 0.138, 0.123

42
N#C[C@H]1CC[C@]2(/C=N\O)[C@@H](COc3ccccc3)CCS[C@@H]12 C17H20N2O2S
C 0.6221 -0.4035 -0.4450
H -2.6111 -0.9643 -3.6979
H -0.9147 4.0449 3.8007
S 1.0315 -3.4399 -1.5722
H -3.2574 -0.2702 1.4810
N -2.2063 -1.6662 0.8597
H -0.1405 0.1959 1.4855
C -1.3043 -1.9891 0.0154
H -0.8487 2.1564 2.2358
H -2.2091 0.2970 -1.3221
C -1.5338 -0.3270 -1.8949
H 1.2098 -1.9049 0.9898
H -0.9253 0.3178 -2.5340
C -1.8663 -3.8187 -2.4805
H -1.0435 -3.0386 0.0919
H 2.4661 -0.7434 0.5817
C 2.2992 4.3285 2.7881
H 3.2508 3.0268 1.3578
O -2.5676 -0.3068 0.8142
C 0.0034 3.8306 3.2717
H 2.9923 -2.9735 -0.3602
H 1.0896 0.1232 -1.2860
C -1.2930 -2.5500 -2.9345
C -2.2864 -1.3643 -2.7406
C 1.6615 -1.3500 0.1637
C -0.0483 -2.1172 -2.1339
C 1.2161 2.4742 1.6994
C -0.5778 -1.1690 -1.0330
C 1.1242 4.6191 3.4803
C 0.0365 2.7558 2.3829
H -0.5921 1.2808 0.1632
C 2.3490 3.2642 1.9037
C 2.2601 -2.3260 -0.8395
H 1.0875 5.4497 4.1696
H -3.1704 -1.7102 -2.2086
H 3.1809 4.9355 2.9384
H -1.0257 -2.6843 -3.9815
H 2.7653 -1.7871 -1.6437
C 0.2113 0.6562 0.5586
N -2.3392 -4.8149 -2.1309
O 1.3605 1.4519 0.8115
H 0.5439 -1.4892 -2.8057